## Bond dissociation enthalpies (computed, gas phase, 298.15 K, from a machine-learned potential, ±0.02 eV)

### O=CCC(=O)C=CCS

{"bond": "C-S", "radicals_formed": "[CH2]C=CC(=O)CC=O + [SH]", "bond_dissociation_enthalpy_ev": 2.494}
{"bond": "C-C", "radicals_formed": "[CH2]C=O + O=[C]C=CCS", "bond_dissociation_enthalpy_ev": 3.268}
{"bond": "C-C", "radicals_formed": "[CH]=O + [CH2]C(=O)C=CCS", "bond_dissociation_enthalpy_ev": 3.334}
{"bond": "C-H", "radicals_formed": "O=CCC(=O)C=C[CH]S + [H]", "bond_dissociation_enthalpy_ev": 3.439}
{"bond": "S-H", "radicals_formed": "O=CCC(=O)C=CC[S] + [H]", "bond_dissociation_enthalpy_ev": 3.806}
{"bond": "C-H", "radicals_formed": "O=[C]CC(=O)C=CCS + [H]", "bond_dissociation_enthalpy_ev": 3.891}
{"bond": "C-H", "radicals_formed": "O=C[CH]C(=O)C=CCS + [H]", "bond_dissociation_enthalpy_ev": 3.962}
{"bond": "C-C", "radicals_formed": "[CH]=CC(=O)CC=O + [CH2]S", "bond_dissociation_enthalpy_ev": 4.151}
{"bond": "C-C", "radicals_formed": "O=[C]CC=O + [CH]=CCS", "bond_dissociation_enthalpy_ev": 4.238}
{"bond": "C-H", "radicals_formed": "O=CCC(=O)C=[C]CS + [H]", "bond_dissociation_enthalpy_ev": 4.735}
{"bond": "C-H", "radicals_formed": "O=CCC(=O)[C]=CCS + [H]", "bond_dissociation_enthalpy_ev": 4.781}

### O=CCC(=O)C=CCc1ccccc1

{"bond": "C-C", "radicals_formed": "[CH2]C=O + O=[C]C=CCc1ccccc1", "bond_dissociation_enthalpy_ev": 3.260}
{"bond": "C-C", "radicals_formed": "[CH]=O + [CH2]C(=O)C=CCc1ccccc1", "bond_dissociation_enthalpy_ev": 3.306}
{"bond": "C-H", "radicals_formed": "O=CCC(=O)C=C[CH]c1ccccc1 + [H]", "bond_dissociation_enthalpy_ev": 3.451}
{"bond": "C-C", "radicals_formed": "[CH2]C=CC(=O)CC=O + [c]1ccccc1", "bond_dissociation_enthalpy_ev": 3.729}
{"bond": "C-H", "radicals_formed": "O=C[CH]C(=O)C=CCc1ccccc1 + [H]", "bond_dissociation_enthalpy_ev": 3.880}
{"bond": "C-H", "radicals_formed": "O=[C]CC(=O)C=CCc1ccccc1 + [H]", "bond_dissociation_enthalpy_ev": 3.890}
{"bond": "C-C", "radicals_formed": "[CH]=CC(=O)CC=O + [CH2]c1ccccc1", "bond_dissociation_enthalpy_ev": 3.914}
{"bond": "C-C", "radicals_formed": "O=[C]CC=O + [CH]=CCc1ccccc1", "bond_dissociation_enthalpy_ev": 4.273}
{"bond": "C-H", "radicals_formed": "O=CCC(=O)C=[C]Cc1ccccc1 + [H]", "bond_dissociation_enthalpy_ev": 4.672}
{"bond": "C-H", "radicals_formed": "O=CCC(=O)[C]=CCc1ccccc1 + [H]", "bond_dissociation_enthalpy_ev": 4.770}
{"bond": "C-H", "radicals_formed": "O=CCC(=O)C=CCc1c[c]ccc1 + [H]", "bond_dissociation_enthalpy_ev": 4.898}
{"bond": "C-H", "radicals_formed": "O=CCC(=O)C=CCc1[c]cccc1 + [H]", "bond_dissociation_enthalpy_ev": 4.901}
{"bond": "C-H", "radicals_formed": "O=CCC(=O)C=CCc1cc[c]cc1 + [H]", "bond_dissociation_enthalpy_ev": 4.902}

### O=CCC=CC(=O)CC(=O)O

{"bond": "C-C", "radicals_formed": "[CH]=O + [CH2]C=CC(=O)CC(=O)O", "bond_dissociation_enthalpy_ev": 2.840}
{"bond": "C-C", "radicals_formed": "O=[C]C=CCC=O + [CH2]C(=O)O", "bond_dissociation_enthalpy_ev": 3.397}
{"bond": "C-H", "radicals_formed": "O=C[CH]C=CC(=O)CC(=O)O + [H]", "bond_dissociation_enthalpy_ev": 3.512}
{"bond": "C-C", "radicals_formed": "[CH2]C(=O)C=CCC=O + O=[C]O", "bond_dissociation_enthalpy_ev": 3.708}
{"bond": "C-H", "radicals_formed": "O=[C]CC=CC(=O)CC(=O)O + [H]", "bond_dissociation_enthalpy_ev": 3.895}
{"bond": "C-H", "radicals_formed": "O=CCC=CC(=O)[CH]C(=O)O + [H]", "bond_dissociation_enthalpy_ev": 3.953}
{"bond": "C-C", "radicals_formed": "[CH2]C=O + [CH]=CC(=O)CC(=O)O", "bond_dissociation_enthalpy_ev": 4.091}
{"bond": "C-C", "radicals_formed": "[CH]=CCC=O + O=[C]CC(=O)O", "bond_dissociation_enthalpy_ev": 4.243}
{"bond": "C-H", "radicals_formed": "O=CCC=[C]C(=O)CC(=O)O + [H]", "bond_dissociation_enthalpy_ev": 4.680}
{"bond": "C-H", "radicals_formed": "O=CC[C]=CC(=O)CC(=O)O + [H]", "bond_dissociation_enthalpy_ev": 4.724}
{"bond": "C-O", "radicals_formed": "O=[C]CC(=O)C=CCC=O + [OH]", "bond_dissociation_enthalpy_ev": 4.729}
{"bond": "O-H", "radicals_formed": "[O]C(=O)CC(=O)C=CCC=O + [H]", "bond_dissociation_enthalpy_ev": 4.783}

### O=CCC=CC(=O)CC1CC1

{"bond": "C-C", "radicals_formed": "[CH]=O + [CH2]C=CC(=O)CC1CC1", "bond_dissociation_enthalpy_ev": 2.839}
{"bond": "C-H", "radicals_formed": "O=C[CH]C=CC(=O)CC1CC1 + [H]", "bond_dissociation_enthalpy_ev": 3.466}
{"bond": "C-C", "radicals_formed": "O=[C]C=CCC=O + [CH2]C1CC1", "bond_dissociation_enthalpy_ev": 3.503}
{"bond": "C-H", "radicals_formed": "O=CCC=CC(=O)[CH]C1CC1 + [H]", "bond_dissociation_enthalpy_ev": 3.776}
{"bond": "C-H", "radicals_formed": "O=[C]CC=CC(=O)CC1CC1 + [H]", "bond_dissociation_enthalpy_ev": 3.880}
{"bond": "C-C", "radicals_formed": "[CH2]C(=O)C=CCC=O + [CH]1CC1", "bond_dissociation_enthalpy_ev": 4.025}
{"bond": "C-C", "radicals_formed": "[CH2]C=O + [CH]=CC(=O)CC1CC1", "bond_dissociation_enthalpy_ev": 4.054}
{"bond": "C-C", "radicals_formed": "[CH]=CCC=O + O=[C]CC1CC1", "bond_dissociation_enthalpy_ev": 4.171}
{"bond": "C-H", "radicals_formed": "O=CCC=CC(=O)C[C]1CC1 + [H]", "bond_dissociation_enthalpy_ev": 4.618}
{"bond": "C-H", "radicals_formed": "O=CC[C]=CC(=O)CC1CC1 + [H]", "bond_dissociation_enthalpy_ev": 4.700}
{"bond": "C-H", "radicals_formed": "O=CCC=CC(=O)CC1[CH]C1 + [H]", "bond_dissociation_enthalpy_ev": 4.728}
{"bond": "C-H", "radicals_formed": "O=CCC=[C]C(=O)CC1CC1 + [H]", "bond_dissociation_enthalpy_ev": 4.778}

### O=CCC=CC(=O)CCl

{"bond": "C-C", "radicals_formed": "[CH]=O + [CH2]C=CC(=O)CCl", "bond_dissociation_enthalpy_ev": 2.803}
{"bond": "C-Cl", "radicals_formed": "[CH2]C(=O)C=CCC=O + [Cl]", "bond_dissociation_enthalpy_ev": 3.289}
{"bond": "C-C", "radicals_formed": "O=[C]C=CCC=O + [CH2]Cl", "bond_dissociation_enthalpy_ev": 3.441}
{"bond": "C-H", "radicals_formed": "O=C[CH]C=CC(=O)CCl + [H]", "bond_dissociation_enthalpy_ev": 3.471}
{"bond": "C-H", "radicals_formed": "O=CCC=CC(=O)[CH]Cl + [H]", "bond_dissociation_enthalpy_ev": 3.876}
{"bond": "C-H", "radicals_formed": "O=[C]CC=CC(=O)CCl + [H]", "bond_dissociation_enthalpy_ev": 3.887}
{"bond": "C-C", "radicals_formed": "[CH2]C=O + [CH]=CC(=O)CCl", "bond_dissociation_enthalpy_ev": 4.086}
{"bond": "C-C", "radicals_formed": "[CH]=CCC=O + O=[C]CCl", "bond_dissociation_enthalpy_ev": 4.169}
{"bond": "C-H", "radicals_formed": "O=CC[C]=CC(=O)CCl + [H]", "bond_dissociation_enthalpy_ev": 4.707}
{"bond": "C-H", "radicals_formed": "O=CCC=[C]C(=O)CCl + [H]", "bond_dissociation_enthalpy_ev": 4.714}

### O=CCC=CC(=O)CS

{"bond": "C-C", "radicals_formed": "[CH]=O + [CH2]C=CC(=O)CS", "bond_dissociation_enthalpy_ev": 2.828}
{"bond": "C-S", "radicals_formed": "[CH2]C(=O)C=CCC=O + [SH]", "bond_dissociation_enthalpy_ev": 2.964}
{"bond": "C-C", "radicals_formed": "O=[C]C=CCC=O + [CH2]S", "bond_dissociation_enthalpy_ev": 3.330}
{"bond": "C-H", "radicals_formed": "O=C[CH]C=CC(=O)CS + [H]", "bond_dissociation_enthalpy_ev": 3.470}
{"bond": "C-H", "radicals_formed": "O=CCC=CC(=O)[CH]S + [H]", "bond_dissociation_enthalpy_ev": 3.487}
{"bond": "S-H", "radicals_formed": "O=CCC=CC(=O)C[S] + [H]", "bond_dissociation_enthalpy_ev": 3.798}
{"bond": "C-H", "radicals_formed": "O=[C]CC=CC(=O)CS + [H]", "bond_dissociation_enthalpy_ev": 3.887}
{"bond": "C-C", "radicals_formed": "[CH2]C=O + [CH]=CC(=O)CS", "bond_dissociation_enthalpy_ev": 4.065}
{"bond": "C-C", "radicals_formed": "[CH]=CCC=O + O=[C]CS", "bond_dissociation_enthalpy_ev": 4.188}
{"bond": "C-H", "radicals_formed": "O=CC[C]=CC(=O)CS + [H]", "bond_dissociation_enthalpy_ev": 4.697}
{"bond": "C-H", "radicals_formed": "O=CCC=[C]C(=O)CS + [H]", "bond_dissociation_enthalpy_ev": 4.813}

### O=CCC=CC(=O)C[N+](=O)[O-]

{"bond": "C-N", "radicals_formed": "[CH2]C(=O)C=CCC=O + O=[N+][O-]", "bond_dissociation_enthalpy_ev": 2.225}
{"bond": "C-C", "radicals_formed": "[CH]=O + [CH2]C=CC(=O)C[N+](=O)[O-]", "bond_dissociation_enthalpy_ev": 2.791}
{"bond": "C-C", "radicals_formed": "O=[C]C=CCC=O + [CH2][N+](=O)[O-]", "bond_dissociation_enthalpy_ev": 3.460}
{"bond": "C-H", "radicals_formed": "O=C[CH]C=CC(=O)C[N+](=O)[O-] + [H]", "bond_dissociation_enthalpy_ev": 3.477}
{"bond": "C-H", "radicals_formed": "O=[C]CC=CC(=O)C[N+](=O)[O-] + [H]", "bond_dissociation_enthalpy_ev": 3.893}
{"bond": "C-C", "radicals_formed": "[CH2]C=O + [CH]=CC(=O)C[N+](=O)[O-]", "bond_dissociation_enthalpy_ev": 4.068}
{"bond": "C-H", "radicals_formed": "O=CCC=CC(=O)[CH][N+](=O)[O-] + [H]", "bond_dissociation_enthalpy_ev": 4.177}
{"bond": "C-C", "radicals_formed": "[CH]=CCC=O + O=[C]C[N+](=O)[O-]", "bond_dissociation_enthalpy_ev": 4.249}
{"bond": "C-H", "radicals_formed": "O=CCC=[C]C(=O)C[N+](=O)[O-] + [H]", "bond_dissociation_enthalpy_ev": 4.687}
{"bond": "C-H", "radicals_formed": "O=CC[C]=CC(=O)C[N+](=O)[O-] + [H]", "bond_dissociation_enthalpy_ev": 4.721}

### O=CCC=CC(=O)Cc1ccccc1

{"bond": "C-C", "radicals_formed": "[CH]=O + [CH2]C=CC(=O)Cc1ccccc1", "bond_dissociation_enthalpy_ev": 2.839}
{"bond": "C-C", "radicals_formed": "O=[C]C=CCC=O + [CH2]c1ccccc1", "bond_dissociation_enthalpy_ev": 3.115}
{"bond": "C-H", "radicals_formed": "O=C[CH]C=CC(=O)Cc1ccccc1 + [H]", "bond_dissociation_enthalpy_ev": 3.471}
{"bond": "C-H", "radicals_formed": "O=CCC=CC(=O)[CH]c1ccccc1 + [H]", "bond_dissociation_enthalpy_ev": 3.661}
{"bond": "C-H", "radicals_formed": "O=[C]CC=CC(=O)Cc1ccccc1 + [H]", "bond_dissociation_enthalpy_ev": 3.880}
{"bond": "C-C", "radicals_formed": "[CH2]C=O + [CH]=CC(=O)Cc1ccccc1", "bond_dissociation_enthalpy_ev": 4.088}
{"bond": "C-C", "radicals_formed": "[CH]=CCC=O + O=[C]Cc1ccccc1", "bond_dissociation_enthalpy_ev": 4.212}
{"bond": "C-C", "radicals_formed": "[CH2]C(=O)C=CCC=O + [c]1ccccc1", "bond_dissociation_enthalpy_ev": 4.221}
{"bond": "C-H", "radicals_formed": "O=CC[C]=CC(=O)Cc1ccccc1 + [H]", "bond_dissociation_enthalpy_ev": 4.692}
{"bond": "C-H", "radicals_formed": "O=CCC=[C]C(=O)Cc1ccccc1 + [H]", "bond_dissociation_enthalpy_ev": 4.806}
{"bond": "C-H", "radicals_formed": "O=CCC=CC(=O)Cc1c[c]ccc1 + [H]", "bond_dissociation_enthalpy_ev": 4.883}
{"bond": "C-H", "radicals_formed": "O=CCC=CC(=O)Cc1[c]cccc1 + [H]", "bond_dissociation_enthalpy_ev": 4.884}
{"bond": "C-H", "radicals_formed": "O=CCC=CC(=O)Cc1cc[c]cc1 + [H]", "bond_dissociation_enthalpy_ev": 4.898}